Relaxed molecules, computed positions (Å). Atoms in the order of the SMILES, hydrogens last

16
C6H7NO2
N 1.786 -0.135 1.473
C 0.598 -0.095 1.902
O 0.349 -0.201 3.226
C -0.691 0.082 1.138
C -0.522 0.058 -0.333
C -0.449 1.028 -1.279
C -0.243 0.359 -2.530
C -0.207 -0.963 -2.242
O -0.373 -1.169 -0.908
H 1.807 -0.041 0.463
H 1.210 -0.300 3.649
H -1.382 -0.699 1.456
H -1.130 1.033 1.440
H -0.531 2.087 -1.106
H -0.141 0.803 -3.504
H -0.080 -1.846 -2.841

SMILES: N=C(O)Cc1ccco1

---

26
C8H16N2
C 3.298 0.833 0.841
C 1.996 0.551 0.846
C 0.925 1.501 0.408
C 0.112 0.949 -0.772
C -0.547 -0.371 -0.441
N -0.236 -1.508 -0.938
C 0.862 -1.594 -1.887
N -1.507 -0.330 0.566
C -2.410 0.805 0.619
C -2.154 -1.594 0.868
H 4.033 0.109 1.162
H 3.662 1.801 0.518
H 1.664 -0.429 1.173
H 1.375 2.454 0.125
H 0.253 1.690 1.248
H -0.641 1.678 -1.075
H 0.771 0.809 -1.625
H 1.794 -1.179 -1.496
H 1.034 -2.643 -2.116
H 0.630 -1.085 -2.827
H -1.864 1.743 0.650
H -3.103 0.831 -0.231
H -2.998 0.735 1.532
H -2.741 -1.469 1.777
H -1.402 -2.361 1.016
H -2.810 -1.925 0.057

SMILES: C=CCC/C(=N\C)N(C)C

---

16
C3H4F3NO5
O -2.344 0.999 1.807
N -1.168 0.775 1.616
O -0.261 1.593 1.755
C -0.784 -0.610 1.217
C 0.263 -0.602 0.112
O 1.470 -0.064 0.462
O 0.435 -1.905 -0.253
O -0.379 0.158 -0.940
C 0.375 0.631 -1.952
F 1.259 -0.268 -2.399
F -0.433 0.947 -2.947
F 1.057 1.723 -1.616
H -1.685 -1.109 0.887
H -0.365 -1.087 2.098
H 1.294 0.785 0.897
H 1.261 -1.967 -0.744

SMILES: O=[N+]([O-])CC(O)(O)OC(F)(F)F

---

30
C9H18O3
C 1.048 -1.508 3.211
C 0.138 -0.477 2.618
O -0.080 0.609 3.104
O -0.400 -0.913 1.474
C -1.327 -0.034 0.796
C -0.676 0.768 -0.321
C 0.326 1.772 0.252
O -0.281 2.687 1.143
C -0.106 -0.062 -1.501
C 0.006 0.845 -2.730
C 1.276 -0.649 -1.200
C -1.053 -1.209 -1.856
H 0.498 -2.430 3.382
H 1.457 -1.136 4.143
H 1.852 -1.727 2.511
H -2.098 -0.692 0.410
H -1.768 0.639 1.527
H -1.503 1.366 -0.727
H 0.759 2.364 -0.552
H 1.149 1.249 0.745
H -0.333 2.246 1.998
H 0.669 1.692 -2.556
H 0.405 0.283 -3.575
H -0.972 1.233 -3.016
H 1.256 -1.283 -0.315
H 1.604 -1.258 -2.045
H 2.023 0.131 -1.051
H -2.072 -0.848 -2.013
H -0.724 -1.686 -2.780
H -1.073 -1.973 -1.079

SMILES: CC(=O)OC[C@@H](CO)C(C)(C)C